**Conformers, calculated (gas phase, atoms numbered as in the SMILES, hydrogens last, ±0.1 kcal/mol)**

**CCO[C@](F)([C@H](C)c1n[nH]c(OC(F)(F)F)c1CO)C(F)(F)F**

conformer	shape	ΔE (kcal/mol)
1	C1-C2-O3-C4 164°; C2-O3-C4-F5 -59°; O3-C4-C6-C7 55°; C4-C6-C8-N9 -129°; N10-C11-O12-C13 -85°; hydrogen bond O19-H···O3 2.00 Å	0.00
2	C1-C2-O3-C4 -100°; C2-O3-C4-F5 34°; O3-C4-C6-C7 160°; C4-C6-C8-N9 93°; N10-C11-O12-C13 -89°; hydrogen bond O19-H···O3 1.98 Å	1.06
3	C1-C2-O3-C4 99°; C2-O3-C4-F5 -26°; O3-C4-C6-C7 178°; C4-C6-C8-N9 79°; N10-C11-O12-C13 -87°; hydrogen bond O19-H···O3 1.94 Å	1.45
4	C1-C2-O3-C4 -114°; C2-O3-C4-F5 -50°; O3-C4-C6-C7 59°; C4-C6-C8-N9 -105°; N10-C11-O12-C13 -92°	1.45
5	C1-C2-O3-C4 165°; C2-O3-C4-F5 -60°; O3-C4-C6-C7 -66°; C4-C6-C8-N9 108°; N10-C11-O12-C13 -73°	1.87

**CCO[C@](F)([C@@H](C)c1n[nH]c(OC(F)(F)F)c1CO)C(F)(F)F**

conformer	shape	ΔE (kcal/mol)
1	C1-C2-O3-C4 164°; C2-O3-C4-F5 -60°; O3-C4-C6-C7 -41°; C4-C6-C8-N9 128°; N10-C11-O12-C13 -76°	0.00
2	C1-C2-O3-C4 -113°; C2-O3-C4-F5 -51°; O3-C4-C6-C7 163°; C4-C6-C8-N9 -108°; N10-C11-O12-C13 96°; hydrogen bond O19-H···O3 1.99 Å	1.00
3	C1-C2-O3-C4 -176°; C2-O3-C4-F5 -31°; O3-C4-C6-C7 59°; C4-C6-C8-N9 115°; N10-C11-O12-C13 -71°	1.23
4	C1-C2-O3-C4 -103°; C2-O3-C4-F5 34°; O3-C4-C6-C7 -59°; C4-C6-C8-N9 -93°; N10-C11-O12-C13 -95°	1.54
5	C1-C2-O3-C4 -114°; C2-O3-C4-F5 -49°; O3-C4-C6-C7 -58°; C4-C6-C8-N9 -92°; N10-C11-O12-C13 -93°	2.01

**C=C[C@H](N/C=C/c1ccncc1)C(C)C**

conformer	shape	ΔE (kcal/mol)
1	C1-C2-C3-N4 -121°; C2-C3-N4-C5 70°; C3-N4-C5-C6 10°; C5-C6-C7-C8 163°; C2-C3-C13-C14 -55°	0.00
2	C1-C2-C3-N4 -12°; C2-C3-N4-C5 162°; C3-N4-C5-C6 -11°; C5-C6-C7-C8 6°; C2-C3-C13-C14 56°	0.27
3	C1-C2-C3-N4 -118°; C2-C3-N4-C5 63°; C3-N4-C5-C6 153°; C5-C6-C7-C8 171°; C2-C3-C13-C14 -57°	0.69
4	C1-C2-C3-N4 -16°; C2-C3-N4-C5 124°; C3-N4-C5-C6 11°; C5-C6-C7-C8 -11°; C2-C3-C13-C14 -171°	0.73

**C=C[C@H](N/C=C\c1ccncc1)C(C)C**

conformer	shape	ΔE (kcal/mol)
1	C1-C2-C3-N4 -7°; C2-C3-N4-C5 146°; C3-N4-C5-C6 159°; C5-C6-C7-C8 -151°; C2-C3-C13-C14 -168°	0.00
2	C1-C2-C3-N4 -127°; C2-C3-N4-C5 64°; C3-N4-C5-C6 159°; C5-C6-C7-C8 -154°; C2-C3-C13-C14 -68°	0.11
3	C1-C2-C3-N4 -114°; C2-C3-N4-C5 65°; C3-N4-C5-C6 -157°; C5-C6-C7-C8 -30°; C2-C3-C13-C14 -54°	0.18
4	C1-C2-C3-N4 -122°; C2-C3-N4-C5 61°; C3-N4-C5-C6 156°; C5-C6-C7-C8 -152°; C2-C3-C13-C14 -60°	0.21
5	C1-C2-C3-N4 -7°; C2-C3-N4-C5 167°; C3-N4-C5-C6 152°; C5-C6-C7-C8 -149°; C2-C3-C13-C14 63°	0.37